## Computed conformers (gas phase, atoms numbered as in the SMILES, hydrogens last, ±0.1 kcal/mol)

### C/N=C(/C[S@@](C)=O)c1ccc(F)cc1

| conformer | shape | relative energy (kcal/mol) |
| --- | --- | --- |
| 1 | N2-C3-C4-S5 82°; C3-C4-S5-C6 -63°; N2-C3-C8-C9 -126° | 0.00 |
| 2 | N2-C3-C4-S5 -73°; C3-C4-S5-C6 179°; N2-C3-C8-C9 129° | 0.60 |
| 3 | N2-C3-C4-S5 88°; C3-C4-S5-C6 -76°; N2-C3-C8-C9 112° | 0.99 |
| 4 | N2-C3-C4-S5 -86°; C3-C4-S5-C6 79°; N2-C3-C8-C9 126° | 1.45 |
| 5 | N2-C3-C4-S5 -94°; C3-C4-S5-C6 81°; N2-C3-C8-C9 58° | 1.49 |

### C/N=C(\C[S@@](C)=O)c1ccc(F)cc1

| conformer | shape | relative energy (kcal/mol) |
| --- | --- | --- |
| 1 | N2-C3-C4-S5 -84°; C3-C4-S5-C6 172°; N2-C3-C8-C9 -23° | 0.00 |
| 2 | N2-C3-C4-S5 79°; C3-C4-S5-C6 69°; N2-C3-C8-C9 -23° | 0.18 |
| 3 | N2-C3-C4-S5 -82°; C3-C4-S5-C6 -55°; N2-C3-C8-C9 24° | 0.31 |
| 4 | N2-C3-C4-S5 97°; C3-C4-S5-C6 -176°; N2-C3-C8-C9 -172° | 0.37 |